Proton affinities of NC(=O)C1CCCS1 (calculated, gas phase, 298.15 K, ±0.5 kcal/mol):

ion formed	atom	proton affinity (kcal/mol)
NC(=[OH+])C1CCCS1	O	214.3
NC(=O)C1CCC[SH+]1	S	205.4